## Isomers of C7H16N2, computed (isolated molecules, 298.15 K, ±1.7 kJ/mol)

isomer,relative enthalpy (kJ/mol)
CN(C)/C=C/CN(C)C,104
CN(C)C/C=C/CCN,77
C=CC[C@H](N)CN(C)C,72
CCC/N=C/CN(C)C,64
NCC[C@H](N)CC1CC1,60
CCC/C=N/CN(C)C,58
NC[C@H](N)CC1CCC1,49
CC(C)/C=C/N(C)CN,37
CC(C)C/C=N/CCN,11
CC(C)C/N=C/CCN,8
CC(C)(C)C/N=C/CN,1
CC(C)(C)/C=N/CCN,0